# Computed bonds broken and formed (gas phase, 298.15 K, bond dissociation enthalpies in kcal/mol, machine-learned potential, ±0.5 kcal/mol)

OC(Cl)CCl + BrBr -> Br + OC(Cl)C(Cl)Br
Broken: H-C in OC(Cl)CCl 98.0, Br-Br in BrBr 46.0
Formed: H-Br in Br 87.2, C-Br in OC(Cl)C(Cl)Br 63.8
ΔH = 144.0 - 151.0 = -7.0 kcal/mol

OCCC(Cl)Cl + O -> OCC(Cl)Cl + CO
Broken: C-C in OCCC(Cl)Cl 88.3, O-H in O 118.6
Formed: C-O in OCC(Cl)Cl 95.8, C-H in CO 96.0
ΔH = 206.9 - 191.8 = 15.1 kcal/mol

C#CC(F)COC + N -> C#CN + COCCF
Broken: C-C in C#CC(F)COC 122.6, N-H in N 107.2
Formed: C-N in C#CN 120.8, C-H in COCCF 99.9
ΔH = 229.8 - 220.7 = 9.1 kcal/mol

C#CCC(F)C(C)(C)C + ClCl -> C#CCC(F)Cl + CC(C)(C)Cl
Broken: C-C in C#CCC(F)C(C)(C)C 88.5, Cl-Cl in ClCl 57.8
Formed: C-Cl in C#CCC(F)Cl 85.5, C-Cl in CC(C)(C)Cl 85.4
ΔH = 146.3 - 170.9 = -24.6 kcal/mol

C#CCC(F)CC(=C)C + Cl -> C#CCCl + C=C(C)CCF
Broken: C-C in C#CCC(F)CC(=C)C 80.7, Cl-H in Cl 103.0
Formed: C-Cl in C#CCCl 69.6, C-H in C=C(C)CCF 99.1
ΔH = 183.7 - 168.7 = 15.0 kcal/mol

C#CCC(F)CC(C)C + N -> C#CCN + CC(C)CCF
Broken: C-C in C#CCC(F)CC(C)C 80.3, N-H in N 107.2
Formed: C-N in C#CCN 73.8, C-H in CC(C)CCF 98.5
ΔH = 187.5 - 172.3 = 15.2 kcal/mol

C#CCCC(F)Br + ClCl -> C#CCCCl + FC(Cl)Br
Broken: C-C in C#CCCC(F)Br 93.9, Cl-Cl in ClCl 57.8
Formed: C-Cl in C#CCCCl 85.2, C-Cl in FC(Cl)Br 80.9
ΔH = 151.7 - 166.1 = -14.4 kcal/mol

C#CCCC(F)CCl + N -> NCC(F)CCl + C#CC
Broken: C-C in C#CCCC(F)CCl 80.4, N-H in N 107.2
Formed: C-N in NCC(F)CCl 87.6, C-H in C#CC 91.5
ΔH = 187.6 - 179.1 = 8.5 kcal/mol